**Bonds broken and formed, computed (isolated molecules, 298.15 K, bond dissociation enthalpies in kJ/mol, ±2 kJ/mol)**

COC(=O)C=CNC(C)=O + hydrogen ([H][H]) → CC(=O)NC=CC=O + methanol (CO); broken C-O in COC(=O)C=CNC(C)=O 428.0, H-H in hydrogen ([H][H]) 435.4; formed C-H in CC(=O)NC=CC=O 385.6, O-H in methanol (CO) 438.1; ΔH 863.4 - 823.7 = 39.7 kJ/mol